Tautomers (calculated, gas phase, 298.15 K, from a machine-learned potential, ±2 kJ/mol):

tautomer A,tautomer B,ΔH (A to B) (kJ/mol),ΔG (A to B) (kJ/mol),B at equilibrium (%)
N=C(O)C1CCCC1O[N+](=O)[O-],NC(=O)C1CCCC1O[N+](=O)[O-],-56.4,-56.7,>99
NC(O)=C1CCCC1O[N+](=O)[O-],NC(=O)C1CCCC1O[N+](=O)[O-],-78.2,-79.4,>99
N=C(O)C1CCCC1[N+](=O)[O-],NC(=O)C1CCCC1[N+](=O)[O-],-55.5,-58.3,>99
NC(=O)C1CCCC1=[N+]([O-])O,NC(=O)C1CCCC1[N+](=O)[O-],-28.5,-29.5,>99
NC(O)=C1CCCC1[N+](=O)[O-],NC(=O)C1CCCC1[N+](=O)[O-],-71.5,-73.5,>99
NC(O)=C1CCCC1=[N+]([O-])O,NC(=O)C1CCCC1[N+](=O)[O-],-84.2,-84.7,>99